Acidities (calculated, gas phase, 298.15 K, ±0.5 kcal/mol)

**C#CCNC(=O)OCC**

ion formed	atom	deprotonation enthalpy (kcal/mol)
C#CC[N-]C(=O)OCC	N	354.6
[C-]#CCNC(=O)OCC	C	370.3

**C#CCNC(=O)OCC#N**

ion formed	atom	deprotonation enthalpy (kcal/mol)
C#CC[N-]C(=O)OCC#N	N	343.6
[C-]#CCNC(=O)OCC#N	C	364.9
C#CCNC(=O)O[CH-]C#N	C	365.7

**C#CCNC(=O)OCC(C)(C)C**

ion formed	atom	deprotonation enthalpy (kcal/mol)
C#CC[N-]C(=O)OCC(C)(C)C	N	352.9
[C-]#CCNC(=O)OCC(C)(C)C	C	369.8

**C#CCNC(=O)OCCN**

ion formed	atom	deprotonation enthalpy (kcal/mol)
C#CC[N-]C(=O)OCCN	N	352.4
[C-]#CCNC(=O)OCCN	C	368.5
C#CCNC(=O)OCC[NH-]	N	390.1